Enthalpies of isomers, computed (isolated molecules, 298.15 K):

C8H12O2 (±0.2 kcal/mol)

| isomer | enthalpy above the lowest of these (kcal/mol) |
| --- | --- |
| O=CC[C@@]12CC[C@@H]1CCO2 | 0.0 |
| O=CC[C@@]12CC[C@H]1CCO2 | 30.4 |

C6H9F3O4 (±0.6 kcal/mol)

| isomer | enthalpy above the lowest of these (kcal/mol) |
| --- | --- |
| O=C(O)C[C@@H](O)[C@@H](O)CC(F)(F)F | 0.0 |
| CC(=O)OC[C@@H](O)[C@H](O)C(F)(F)F | 12.5 |
| C[C@@H](CO)OC(=O)COC(F)(F)F | 19.3 |
| CC(=O)[C@@H](O)[C@H](O)COC(F)(F)F | 20.6 |
| COC(CC(F)(F)F)(OC)C(=O)O | 24.3 |
| COC(CC(=O)O)(OC)C(F)(F)F | 26.9 |
| CO[C@@H](O)CC(=O)COC(F)(F)F | 31.4 |
| O[C@H](C[C@H]1CO1)[C@@H](O)OC(F)(F)F | 44.9 |

C8H16FN (±0.2 kcal/mol)

| isomer | enthalpy above the lowest of these (kcal/mol) |
| --- | --- |
| CC(C)[C@@H]1CCC[C@@H](F)N1 | 0.0 |
| CC(C)[C@@H]1CCC[C@H](F)N1 | 1.6 |

C4H6F3N (±0.4 kcal/mol)

| isomer | enthalpy above the lowest of these (kcal/mol) |
| --- | --- |
| N=C(CF)CC(F)F | 0.0 |
| C[C@@H]1N[C@H]1C(F)(F)F | 3.5 |
| FC(F)(F)[C@@H]1CCN1 | 4.1 |
| FC[C@@H]1N[C@H]1C(F)F | 18.8 |

C7H9NO2 (±0.5 kcal/mol)

| isomer | enthalpy above the lowest of these (kcal/mol) |
| --- | --- |
| COc1ncccc1CO | 0.0 |
| C#C[C@@H](CCC(C)=O)N=O | 83.3 |

C13H20 (±0.2 kcal/mol)

| isomer | enthalpy above the lowest of these (kcal/mol) |
| --- | --- |
| C=CC[C@H]1C=C[C@@H](C(C)(C)C)C=C1 | 0.0 |
| C=CC[C@H]1C=C[C@H](C(C)(C)C)C=C1 | 0.1 |

C6H11ClS (±0.4 kcal/mol)

| isomer | enthalpy above the lowest of these (kcal/mol) |
| --- | --- |
| S[C@@H]1CCC[C@@H](Cl)C1 | 0.0 |
| S[C@@H]1CCCC[C@H]1Cl | 0.1 |
| C=CC[C@@H](Cl)CCS | 21.2 |
| S[C@@H](Cl)CCC1CC1 | 29.9 |
| ClCCSCC1CC1 | 31.6 |

C17H21NO4 (±0.9 kcal/mol)

| isomer | enthalpy above the lowest of these (kcal/mol) |
| --- | --- |
| COC(=O)OCCc1cnc(C(C)(C)C)c2ccc(O)cc12 | 0.0 |
| O=Cc1cccc(C(=O)O)c1OC[C@@]12CCCN[C@H]1CCC2 | 15.0 |